## Computed bond strengths (isolated molecules, 298.15 K, machine-learned potential, ±2 kJ/mol)

### [N-]=[N+]=Cc1ccccn1 (2-diazomethylpyridine)

bond: radicals formed, bond dissociation enthalpy (kJ/mol)
C-H: [N-]=[N+]=Cc1cc[c]cn1 + [H] (hydrogen atom), 478
C-H: [N-]=[N+]=Cc1[c]cccn1 + [H] (hydrogen atom), 473
C-H: [N-]=[N+]=Cc1c[c]ccn1 + [H] (hydrogen atom), 469
C-H: [N-]=[N+]=Cc1ccc[c]n1 + [H] (hydrogen atom), 449
C-C: [CH]=[N+]=[N-] + [c]1ccccn1, 426
C-H: [N-]=[N+]=[C]c1ccccn1 + [H] (hydrogen atom), 407

### [N-]=[N+]=Nc1ccccn1 (2-azidopyridine)

C-H: [N-]=[N+]=Nc1[c]cccn1 + [H] (hydrogen atom), 481
C-H: [N-]=[N+]=Nc1cc[c]cn1 + [H] (hydrogen atom), 479
C-H: [N-]=[N+]=Nc1c[c]ccn1 + [H] (hydrogen atom), 471
C-H: [N-]=[N+]=Nc1ccc[c]n1 + [H] (hydrogen atom), 454
C-N: [N]=[N+]=[N-] + [c]1ccccn1, 370

### [SiH3]c1cccnc1 (3-silylpyridine)

C-H: [SiH3]c1c[c]cnc1 + [H] (hydrogen atom), 473
C-H: [SiH3]c1[c]ccnc1 + [H] (hydrogen atom), 462
C-H: [SiH3]c1cc[c]nc1 + [H] (hydrogen atom), 448
C-H: [SiH3]c1[c]nccc1 + [H] (hydrogen atom), 445
C-Si: [SiH3] + [c]1cccnc1, 411
Si-H: [SiH2]c1cccnc1 + [H] (hydrogen atom), 378

### c1ccc(C2CC2)nc1 (2-cyclopropylpyridine)

C-H: [c]1ccc(C2CC2)nc1 + [H] (hydrogen atom), 469
C-H: [c]1cccnc1C1CC1 + [H] (hydrogen atom), 465
C-H: [c]1ccnc(C2CC2)c1 + [H] (hydrogen atom), 461
C-C: [c]1ccccn1 + [CH]1CC1, 456
C-H: [CH]1CC1c1ccccn1 + [H] (hydrogen atom), 454
C-H: [c]1cccc(C2CC2)n1 + [H] (hydrogen atom), 448
C-H: c1ccc([C]2CC2)nc1 + [H] (hydrogen atom), 417

### c1ccncc1 (pyridine)

C-H: [c]1cccnc1 + [H] (hydrogen atom), 473
C-H: [c]1ccncc1 + [H] (hydrogen atom), 468
C-H: [c]1ccccn1 + [H] (hydrogen atom), 449

### c1cncc(C2CC2)c1 (3-cyclopropylpyridine)

C-C: [c]1cccnc1 + [CH]1CC1, 473
C-H: [c]1cncc(C2CC2)c1 + [H] (hydrogen atom), 472
C-H: [c]1ccncc1C1CC1 + [H] (hydrogen atom), 466
C-H: [CH]1CC1c1cccnc1 + [H] (hydrogen atom), 453
C-H: [c]1ccc(C2CC2)cn1 + [H] (hydrogen atom), 450
C-H: [c]1ncccc1C1CC1 + [H] (hydrogen atom), 444
C-H: c1cncc([C]2CC2)c1 + [H] (hydrogen atom), 410

### c1cncc(C2CO2)c1 (3-oxiranylpyridine)

C-H: [c]1cncc(C2CO2)c1 + [H] (hydrogen atom), 474
C-H: [c]1ccncc1C1CO1 + [H] (hydrogen atom), 472
C-C: [c]1cccnc1 + [CH]1CO1, 460
C-H: [c]1ccc(C2CO2)cn1 + [H] (hydrogen atom), 451
C-H: [c]1ncccc1C1CO1 + [H] (hydrogen atom), 447
C-H: [CH]1OC1c1cccnc1 + [H] (hydrogen atom), 435
C-H: c1cncc([C]2CO2)c1 + [H] (hydrogen atom), 407

### Brc1ccc[nH]1

C-H: Brc1[c]cc[nH]1 + [H] (hydrogen atom), 504
C-H: Brc1cc[c][nH]1 + [H] (hydrogen atom), 502
C-H: Brc1c[c]c[nH]1 + [H] (hydrogen atom), 499
N-H: BrC1=CC=C[N]1 + [H] (hydrogen atom), 379
C-Br: [Br] (bromine atom) + [c]1ccc[nH]1, 364